## Conformers of C#CC[C@@H](F)CCC(=O)O (calculated, gas phase, atoms numbered as in the SMILES, hydrogens last, from a machine-learned potential, ±0.1 kcal/mol)

conformer: shape | relative energy (kcal/mol)
1: C2-C3-C4-F5 -67°; C3-C4-C6-C7 178°; C4-C6-C7-C8 -71°; C6-C7-C8-O9 -4°; C7-C8-O10-H19 179° | 0.00
2: C2-C3-C4-F5 63°; C3-C4-C6-C7 -178°; C4-C6-C7-C8 -71°; C6-C7-C8-O9 -7°; C7-C8-O10-H19 179° | 0.52
3: C2-C3-C4-F5 -179°; C3-C4-C6-C7 -56°; C4-C6-C7-C8 -174°; C6-C7-C8-O9 -1°; C7-C8-O10-H19 180° | 0.61
4: C2-C3-C4-F5 65°; C3-C4-C6-C7 -177°; C4-C6-C7-C8 -177°; C6-C7-C8-O9 1°; C7-C8-O10-H19 -180° | 1.12
5: C2-C3-C4-F5 174°; C3-C4-C6-C7 180°; C4-C6-C7-C8 -179°; C6-C7-C8-O9 105°; C7-C8-O10-H19 178° | 1.18